Heats of reaction, computed (gas phase, 298.15 K, ±0.02 to 0.05 eV)

reaction: ΔH (eV) | ΔG (eV)
- COc1cc(C(=O)Nc2nnc(B(O)OC(C)=O)s2)c[nH]1 + O[N+](=O)[O-] → COc1[nH]cc(C(=O)Nc2nnc(B(O)OC(C)=O)s2)c1[N+](=O)[O-] + O: -1.018 | -0.927
- Cc1ncc(NC(C)(C)C)nc1CO + C → CO + Cc1ncc(NC(C)(C)C)nc1C: 0.279 | 0.178
- CN(C)CC=CC(=O)CN + Cl → CN(C)CC(Cl)CC(=O)CN: -0.694 | -0.181
- CNC(N)=S + ClCl → NC(=S)NCCl + Cl: -1.299 | -1.257
- CC(=O)OCNc1cccc(N(C)C)c1 + ClCl → CC(=O)OC(Cl)Nc1cccc(N(C)C)c1 + Cl: -1.236 | -1.222
- C#Cc1cccc(C(=O)CC(C)(C)C)c1 + ClCl → C#Cc1ccc(Cl)c(C(=O)CC(C)(C)C)c1 + Cl: -1.088 | -1.066
- NCc1ccc2ccc(N)cc2n1 + ClCl → Nc1ccc2ccc(C(N)Cl)nc2c1 + Cl: -1.515 | -1.464
- CSc1nnccc1Cl + O[N+](=O)[O-] → CSc1nnc([N+](=O)[O-])cc1Cl + O: -1.088 | -1.029